Computed proton affinities (gas phase, 298.15 K, ±0.4 kcal/mol)

CC(=O)COC(=O)C(N)S(C)(=O)=O:

ion formed: atom; proton affinity (kcal/mol)
CC(=O)COC(=O)C([NH3+])S(C)(=O)=O: N; 214.5
CC(=O)COC(=O)C(N)S(C)(=O)=[OH+]: O; 210.1
CC(=[OH+])COC(=O)C(N)S(C)(=O)=O: O; 210.1
CC(=O)COC(=[OH+])C(N)S(C)(=O)=O: O; 203.5
CC(=O)C[OH+]C(=O)C(N)S(C)(=O)=O: O; 189.7

OOCC1CO1:

OOCC1C[OH+]1: O; 195.9

CCP(=O)(OC)OC:

CCP(=[OH+])(OC)OC: O; 214.8
CCP(=O)(OC)[OH+]C: O; 185.8

CC=C=CN:

CC=C=C[NH3+]: N; 213.2

O=C1CC([N+](=O)[O-])CN1Cl:

O=[N+]([O-])C1CC(=[OH+])N(Cl)C1: O; 199.7

Cc1ccc(C=CC(=O)CS(C)(=O)=O)cc1:

Cc1ccc(C=CC(=[OH+])CS(C)(=O)=O)cc1: O; 214.5

C=CCNC=CN:

C=CC[NH2+]C=CN: N; 224.6
C=CCNC=C[NH3+]: N; 219.2

COC1(C)CCS1:

C[OH+]C1(C)CCS1: O; 196.6

Fc1nn[nH]c1S:

Fc1[nH+]n[nH]c1S: N; 204.0
Fc1n[nH+][nH]c1S: N; 196.9
Fc1nn[nH]c1[SH2+]: S; 164.7

CS(=O)(=O)OC1CC(C=O)CO1:

CS(=O)(=[OH+])OC1CC(C=O)CO1: O; 203.1
CS(=O)(=O)OC1CC(C=[OH+])CO1: O; 199.0
CS(=O)(=O)OC1CC(C=O)C[OH+]1: O; 195.8